# Tautomeric equilibria, computed (gas phase, 298.15 K, ±0.5 kcal/mol)

tautomer A: tautomer B; ΔH (A to B) (kcal/mol); ΔG (A to B) (kcal/mol)
C=Cc1cnc(NC(=C)O)nc1: C=Cc1cnc(NC(C)=O)nc1; -17.3; -17.8
C=C(O)N=C1N=CC(=CC)C=N1: C=Cc1cnc(NC(C)=O)nc1; -40.3; -40.9
C=Cc1cnc(=NC(C)=O)[nH]c1: C=Cc1cnc(NC(C)=O)nc1; -11.0; -11.1
CC=C1C=NC(=NC(C)=O)N=C1: C=Cc1cnc(NC(C)=O)nc1; -28.3; -27.7